**Vibrations (calculated, isolated molecules, harmonic)**

**CC(=O)/C=C/C[N+](=O)[O-], C5H7NO3**

Vibrational wavenumbers, cm⁻¹: 18, 42, 87, 141, 150, 183, 296, 331, 450, 519, 539, 561, 639, 729, 811, 844, 934, 982, 1011, 1019, 1050, 1136, 1213, 1280, 1302, 1320, 1353, 1400, 1408, 1479, 1480, 1488, 1620, 1699, 1745, 3050, 3083, 3121, 3169, 3174, 3176, 3201
Zero-point energy: 76.1 kcal/mol
Entropy at 298.15 K (vibrations below 60 cm^-1 counted as 60): 407.9 J/(mol K)
Rotational constants (GHz): 4.191, 0.674, 0.618

**CC(=O)/C=C\C[N+](=O)[O-], C5H7NO3**

Vibrational wavenumbers, cm⁻¹: 23, 29, 112, 127, 134, 245, 297, 327, 469, 486, 570, 613, 657, 716, 762, 859, 945, 968, 990, 1023, 1047, 1074, 1220, 1234, 1240, 1315, 1395, 1408, 1440, 1450, 1474, 1484, 1616, 1670, 1749, 3044, 3096, 3113, 3166, 3170, 3181, 3204
Zero-point energy: 76.0 kcal/mol
Entropy at 298.15 K (vibrations below 60 cm^-1 counted as 60): 403.9 J/(mol K)
Rotational constants (GHz): 4.912, 0.731, 0.652

**CC(=O)/C=C/Cc1ccc(C#N)cc1, C12H11NO**

Vibrational wavenumbers, cm⁻¹: 28, 34, 38, 107, 119, 140, 143, 173, 193, 253, 336, 382, 396, 407, 434, 534, 547, 558, 581, 629, 656, 699, 760, 780, 824, 856, 858, 934, 953, 954, 977, 990, 1018, 1022, 1042, 1047, 1127, 1198, 1200, 1202, 1219, 1236, 1300, 1319, 1335, 1349, 1376, 1398, 1444, 1473, 1477, 1483, 1550, 1613, 1661, 1685, 1760, 2282, 3031, 3041, 3067, 3109, 3159, 3166, 3172, 3183, 3184, 3209, 3210
Zero-point energy: 123.8 kcal/mol
Entropy at 298.15 K (vibrations below 60 cm^-1 counted as 60): 486.0 J/(mol K)
Rotational constants (GHz): 1.365, 0.309, 0.277

**CC(=O)C/C=C/Br, C5H7BrO**

Vibrational wavenumbers, cm⁻¹: 31, 62, 106, 120, 224, 269, 295, 443, 465, 602, 725, 749, 848, 872, 957, 963, 1042, 1110, 1181, 1208, 1266, 1311, 1362, 1400, 1451, 1475, 1487, 1678, 1781, 3017, 3045, 3076, 3115, 3166, 3198, 3209
Zero-point energy: 67.6 kcal/mol
Entropy at 298.15 K (vibrations below 60 cm^-1 counted as 60): 395.1 J/(mol K)
Rotational constants (GHz): 7.443, 0.514, 0.491

**CC(=O)C/C=C/C=O, C6H8O2**

Vibrational wavenumbers, cm⁻¹: 44, 50, 120, 122, 154, 228, 311, 335, 464, 475, 538, 627, 764, 850, 867, 966, 1001, 1022, 1044, 1107, 1156, 1184, 1214, 1279, 1322, 1362, 1400, 1421, 1452, 1474, 1487, 1698, 1752, 1781, 2931, 3016, 3045, 3085, 3115, 3165, 3167, 3179
Zero-point energy: 79.7 kcal/mol
Entropy at 298.15 K (vibrations below 60 cm^-1 counted as 60): 396.9 J/(mol K)
Rotational constants (GHz): 7.170, 0.742, 0.701

**CC(=O)C/C=C\C=O, C6H8O2**

Vibrational wavenumbers, cm⁻¹: 16, 38, 96, 132, 155, 224, 373, 376, 420, 455, 598, 672, 784, 849, 899, 936, 976, 1009, 1029, 1065, 1074, 1188, 1223, 1235, 1344, 1400, 1410, 1428, 1451, 1474, 1486, 1662, 1744, 1779, 2950, 3041, 3047, 3068, 3116, 3166, 3172, 3189
Zero-point energy: 79.7 kcal/mol
Entropy at 298.15 K (vibrations below 60 cm^-1 counted as 60): 395.9 J/(mol K)
Rotational constants (GHz): 4.587, 1.054, 0.866